## Geometry and vibrations of CC(C)[C@H]1CC[C@@H]2CC[C@@H]21, C10H18, computed (gas phase, Å, at the energy minimum)

28
C10H18
H -1.366 1.982 -1.739
C -0.259 0.100 -1.475
H -1.991 -1.999 -1.006
C -1.118 1.259 -0.961
C 0.930 2.717 -0.326
H -0.876 2.337 0.934
C 0.714 0.743 0.607
H 0.647 -1.422 2.372
H 0.905 2.976 -1.385
C -0.620 -1.408 0.591
H 2.405 1.106 -0.788
H -2.056 0.874 -0.557
H 1.081 3.629 0.248
H -0.571 -2.693 2.336
H 0.767 0.559 1.678
C 0.346 -0.506 -0.198
H -0.572 -3.033 -0.837
C -0.274 1.871 0.156
H 2.649 1.841 0.799
H 0.856 -2.812 1.308
C -1.311 -2.448 -0.285
H -1.390 -0.769 1.037
H 0.547 0.492 -2.099
H -1.889 -3.139 0.330
C 0.121 -2.118 1.721
H 1.238 -1.096 -0.436
C 1.899 1.573 0.057
H -0.811 -0.614 -2.082

Frequencies (harmonic, cm-1): 58, 84, 142, 193, 221, 252, 296, 353, 371, 401, 426, 452, 592, 672, 739, 757, 818, 835, 857, 885, 900, 928, 952, 959, 970, 974, 985, 1008, 1037, 1063, 1082, 1092, 1143, 1176, 1191, 1194, 1204, 1222, 1243, 1256, 1266, 1280, 1286, 1313, 1323, 1328, 1348, 1355, 1359, 1398, 1405, 1421, 1479, 1492, 1494, 1497, 1500, 1510, 1513, 1528, 3004, 3018, 3026, 3030, 3039, 3045, 3051, 3059, 3085, 3089, 3096, 3098, 3102, 3105, 3111, 3119, 3122, 3125
Zero-point energy: 684.2 kJ/mol
Entropy at 298.15 K (vibrations below 60 cm^-1 counted as 60): 407.1 J/(mol K)
Rotational constants (GHz): 2.418, 0.969, 0.815